Tautomers (calculated, gas phase, 298.15 K, machine-learned potential, ±0.7 kcal/mol)

{"tautomer_a": "CC(=O)Nc1ccc2ccc(C(=O)O)cc2n1", "tautomer_b": "C=C(O)Nc1ccc2ccc(C(=O)O)cc2n1", "delta_h_a_to_b_kcal_per_mol": 20.3, "delta_g_a_to_b_kcal_per_mol": 21.2}
{"tautomer_a": "CC(=O)Nc1ccc2ccc(C(=O)O)cc2n1", "tautomer_b": "C=C(O)N=c1ccc2ccc(C(=O)O)cc2[nH]1", "delta_h_a_to_b_kcal_per_mol": 29.2, "delta_g_a_to_b_kcal_per_mol": 30.0}
{"tautomer_a": "CC(=O)Nc1ccc2ccc(C(=O)O)cc2n1", "tautomer_b": "CC(O)=Nc1ccc2ccc(C(=O)O)cc2n1", "delta_h_a_to_b_kcal_per_mol": 5.4, "delta_g_a_to_b_kcal_per_mol": 6.2}
{"tautomer_a": "CC(=O)Nc1ccc2ccc(C(=O)O)cc2n1", "tautomer_b": "CC(=O)N=c1ccc2ccc(C(=O)O)cc2[nH]1", "delta_h_a_to_b_kcal_per_mol": 5.2, "delta_g_a_to_b_kcal_per_mol": 5.6}
{"tautomer_a": "COc1cc(CO)n[nH]1", "tautomer_b": "COc1cc(CO)[nH]n1", "delta_h_a_to_b_kcal_per_mol": -1.8, "delta_g_a_to_b_kcal_per_mol": -1.7}